**Conformers, computed (isolated molecules, atoms numbered as in the SMILES, hydrogens last, from a machine-learned potential, ±0.1 kcal/mol)**

**CC[C@@H]1SO[C@@]2(N)[C@@](N)(S)CNC[C@]12F**

conformer: shape, energy above the lowest (kcal/mol)
1: C1-C2-C3-S4 -62°; O5-C6-N7-H22 -37°; C6-C8-N9-H24 77°; C6-C8-S10-H26 -168°; O5 on C6 equatorial; N7 on C6 axial; N9 on C8 equatorial; S10 on C8 axial; F15 on C14 axial; C3 on C14 equatorial; hydrogen bond N7-H···N9 2.13 Å, 0.00
2: C1-C2-C3-S4 -62°; O5-C6-N7-H22 84°; C6-C8-N9-H24 -163°; C6-C8-S10-H26 34°; O5 on C6 equatorial; N7 on C6 axial; N9 on C8 equatorial; S10 on C8 axial; F15 on C14 axial; C3 on C14 equatorial; hydrogen bond N7-H···N9 2.10 Å, 0.42
3: C1-C2-C3-S4 -160°; O5-C6-N7-H22 -36°; C6-C8-N9-H24 -167°; C6-C8-S10-H26 -24°; O5 on C6 equatorial; N7 on C6 axial; N9 on C8 equatorial; S10 on C8 axial; F15 on C14 axial; C3 on C14 equatorial; hydrogen bond N7-H···N9 2.10 Å, 1.03
4: C1-C2-C3-S4 -62°; O5-C6-N7-H22 64°; C6-C8-N9-H24 59°; C6-C8-S10-H26 -166°; O5 on C6 equatorial; N7 on C6 axial; N9 on C8 equatorial; S10 on C8 axial; F15 on C14 axial; C3 on C14 equatorial, 2.57

**CC[C@@H]1SO[C@]2(N)[C@@](N)(S)CNC[C@@]12F**

1: C1-C2-C3-S4 -62°; O5-C6-N7-H22 42°; C6-C8-N9-H24 -75°; C6-C8-S10-H26 -74°; O5 on C6 equatorial; N7 on C6 axial; N9 on C8 axial; S10 on C8 equatorial; F15 on C14 axial; C3 on C14 equatorial, 0.00
2: C1-C2-C3-S4 -62°; O5-C6-N7-H22 35°; C6-C8-N9-H24 -70°; C6-C8-S10-H26 -178°; O5 on C6 equatorial; N7 on C6 axial; N9 on C8 axial; S10 on C8 equatorial; F15 on C14 axial; C3 on C14 equatorial, 0.41
3: C1-C2-C3-S4 -176°; O5-C6-N7-H22 42°; C6-C8-N9-H24 -63°; C6-C8-S10-H26 -73°; O5 on C6 equatorial; N7 on C6 axial; N9 on C8 axial; S10 on C8 equatorial; F15 on C14 axial; C3 on C14 equatorial, 2.50
4: C1-C2-C3-S4 -63°; O5-C6-N7-H22 -64°; C6-C8-N9-H24 58°; C6-C8-S10-H26 -159°, 2.80
5: C1-C2-C3-S4 -63°; O5-C6-N7-H22 47°; C6-C8-N9-H24 -54°; C6-C8-S10-H26 90°; O5 on C6 equatorial; N7 on C6 axial; N9 on C8 axial; S10 on C8 equatorial; F15 on C14 axial; C3 on C14 equatorial, 3.14

**CC[C@@H]1SO[C@]2(N)[C@@](N)(S)CNC[C@]12F**

1: C1-C2-C3-S4 -64°; O5-C6-N7-H22 55°; C6-C8-N9-H24 168°; C6-C8-S10-H26 -33°; O5 on C6 axial; N7 on C6 equatorial; N9 on C8 equatorial; S10 on C8 axial; F15 on C14 axial; C3 on C14 equatorial, 0.00
2: C1-C2-C3-S4 -64°; O5-C6-N7-H22 -69°; C6-C8-N9-H24 -46°; C6-C8-S10-H26 177°; O5 on C6 axial; N7 on C6 equatorial; N9 on C8 equatorial; S10 on C8 axial; F15 on C14 axial; C3 on C14 equatorial, 1.88
3: C1-C2-C3-S4 -64°; O5-C6-N7-H22 172°; C6-C8-N9-H24 50°; C6-C8-S10-H26 60°; O5 on C6 axial; N7 on C6 equatorial; N9 on C8 equatorial; S10 on C8 axial; F15 on C14 axial; C3 on C14 equatorial, 2.52
4: C1-C2-C3-S4 -173°; O5-C6-N7-H22 54°; C6-C8-N9-H24 -42°; C6-C8-S10-H26 -15°; O5 on C6 axial; N7 on C6 equatorial; N9 on C8 equatorial; S10 on C8 axial; F15 on C14 axial; C3 on C14 equatorial, 2.63
5: C1-C2-C3-S4 -64°; O5-C6-N7-H22 31°; C6-C8-N9-H24 -54°; C6-C8-S10-H26 -59°; O5 on C6 axial; N7 on C6 equatorial; N9 on C8 equatorial; S10 on C8 axial; F15 on C14 axial; C3 on C14 equatorial, 2.80